Geometry (calculated, isolated molecules, Å, at the energy minimum)

20
C5H9N3O3
H -0.30 -3.70 -0.47
C 0.67 2.64 -1.12
O 0.22 0.09 -0.55
N -0.58 -3.98 0.46
O 0.20 -1.98 -1.22
C 0.18 2.15 0.21
H 0.01 2.88 0.99
H 1.21 4.43 -1.92
H 0.09 2.16 -1.91
H -1.41 -1.11 1.27
H -0.65 -4.95 0.72
C -0.62 -3.07 1.45
N -0.06 0.95 0.55
C 0.00 -1.23 -0.30
H -0.27 4.45 -1.26
H 1.70 2.28 -1.25
H 0.22 -1.16 1.81
O -0.82 -3.35 2.61
N 0.67 4.09 -1.14
C -0.45 -1.60 1.08

Structure: NC/C=N\OC(=O)CC(N)=O